A relaxed molecule, calculated positions (Å). Atoms in no particular order

| atom | x (Å) | y (Å) | z (Å) |
| --- | --- | --- | --- |
| H1 | -3.848 | 1.338 | 2.637 |
| C2 | 1.892 | -2.262 | 0.213 |
| H3 | 1.525 | 1.074 | 0.658 |
| H4 | -1.474 | -1.943 | 0.242 |
| H5 | 0.803 | 3.807 | -0.518 |
| C6 | 2.613 | -4.486 | -0.128 |
| O7 | 2.933 | -3.127 | 0.095 |
| C8 | -1.171 | 0.705 | 0.640 |
| H9 | 0.470 | 1.503 | -3.080 |
| H10 | 2.055 | -4.903 | 0.712 |
| H11 | -0.538 | 0.266 | -2.146 |
| C12 | -2.130 | 0.507 | 1.635 |
| C13 | -0.108 | -0.311 | 0.465 |
| C14 | 0.552 | -2.631 | 0.162 |
| H15 | 3.281 | -0.655 | 0.444 |
| C16 | -3.065 | 2.626 | 1.104 |
| C17 | 0.157 | 3.586 | -1.370 |
| C18 | 2.234 | -0.920 | 0.398 |
| H19 | -0.662 | 4.303 | -1.343 |
| C20 | -1.257 | 1.890 | -0.117 |
| C21 | -3.101 | 1.468 | 1.867 |
| H22 | 0.258 | -3.659 | 0.021 |
| H23 | 0.728 | 3.721 | -2.286 |
| H24 | -3.781 | 3.421 | 1.271 |
| H25 | -2.085 | -0.390 | 2.237 |
| C26 | -0.433 | -1.650 | 0.294 |
| C27 | -0.377 | 2.188 | -1.279 |
| N28 | -2.172 | 2.838 | 0.140 |
| H29 | 2.032 | -4.609 | -1.044 |
| C30 | 1.246 | 0.038 | 0.518 |
| C31 | -0.137 | 1.267 | -2.216 |
| H32 | 3.559 | -5.005 | -0.228 |

Bonds of each atom but hydrogen, with their lengths:
C2: O7 1.359, C14 1.391, C18 1.397
C6: O7 1.414, H10 1.091, H29 1.092, H32 1.084
O7: C2 1.359, C6 1.414
C8: C12 1.396, C13 1.481, C20 1.409
C12: C8 1.396, C21 1.386, H25 1.081
C13: C8 1.481, C26 1.388, C30 1.399
C14: C2 1.391, H22 1.078, C26 1.396
C16: C21 1.387, H24 1.083, N28 1.331
C17: H5 1.092, H19 1.089, H23 1.088, C27 1.499
C18: C2 1.397, H15 1.081, C30 1.381
C20: C8 1.409, C27 1.488, N28 1.342
C21: H1 1.081, C12 1.386, C16 1.387
C26: H4 1.083, C13 1.388, C14 1.396
C27: C17 1.499, C20 1.488, C31 1.336
N28: C16 1.331, C20 1.342
C30: H3 1.082, C13 1.399, C18 1.381
C31: H9 1.082, H11 1.081, C27 1.336

Double bond: C27=C31
Aromatic bonds: C2:C14, C2:C18, C8:C12, C8:C20, C12:C21, C13:C26, C13:C30, C14:C26, C16:C21, C16:N28, C18:C30, C20:N28

SMILES: C=C(C)c1ncccc1-c1ccc(OC)cc1

Atoms in the order of the SMILES: C31, C27, C17, C20, N28, C16, C21, C12, C8, C13, C30, C18, C2, O7, C6, C14, C26